Computed bonds broken and formed (isolated molecules, 298.15 K, bond dissociation enthalpies in kJ/mol, from a machine-learned potential, ±2 kJ/mol)

N#Cc1cncnn1 + Cl → N#Cc1nncnc1Cl + [H][H]; broken C-H in N#Cc1cncnn1 447, Cl-H in Cl 431; formed C-Cl in N#Cc1nncnc1Cl 376, H-H in [H][H] 435; ΔH 878 - 811 = 67 kJ/mol